Computed geometry (gas phase, Å, at the energy minimum):

**C=CC[C@H]1COC(=O)[C@H]1c1ccco1, C11H12O3**

26
C=CC[C@H]1COC(=O)[C@H]1c1ccco1
C 1.852 1.102 -0.479
H -0.569 -3.787 -2.114
C -1.965 1.379 2.784
O 3.002 0.785 -0.403
C -2.006 0.780 1.595
H -1.407 0.924 -1.058
H -0.983 -0.845 0.673
H -0.189 2.999 -1.063
H 1.705 -4.236 -0.669
H 0.685 0.714 -2.187
C -0.523 0.939 -0.422
C 0.703 0.362 -1.149
C 0.846 -1.112 -1.137
H -2.957 0.698 1.076
C 0.125 -3.114 -1.646
C 1.258 -3.293 -0.929
H -1.035 1.478 3.328
C -0.037 2.366 -0.188
H 0.061 0.266 1.545
C -0.814 0.212 0.893
H 2.618 -1.714 -0.048
O -0.148 -1.787 -1.787
C 1.733 -1.982 -0.596
H -0.479 2.836 0.685
O 1.378 2.252 0.052
H -2.857 1.777 3.246

Rotational constants (GHz): 0.973, 0.552, 0.415

**C=CC[C@H]1COC(=O)[C@@H]1c1ccco1, C11H12O3**

26
C=CC[C@H]1COC(=O)[C@@H]1c1ccco1
H 0.942 0.664 -0.691
H 0.970 1.121 2.318
C -1.647 -2.300 -2.145
O 2.110 -2.466 1.134
H 1.376 -3.154 -1.221
O 2.280 -0.277 1.546
C -0.565 -3.078 -2.377
H -0.465 -3.814 -3.154
C -0.773 3.780 1.061
C 1.470 0.897 1.373
C -0.171 -1.762 -0.620
H -1.490 1.029 -0.436
C 0.273 -0.953 0.541
C -0.808 1.382 0.339
H -1.230 3.531 2.010
C 0.463 0.545 0.284
H -1.302 1.226 1.302
H -2.606 -2.204 -2.619
H 2.130 1.719 1.117
H -0.065 3.124 -0.792
C 0.402 -2.729 -1.378
H -0.440 -1.079 1.366
C 1.634 -1.372 1.084
H -0.539 4.818 0.879
O -1.429 -1.485 -1.075
C -0.521 2.840 0.151

Rotational constants (GHz): 0.976, 0.523, 0.357

**CC(=O)CC[C@H](C(=O)O)C(C)C, C9H16O3**

28
CC(=O)CC[C@H](C(=O)O)C(C)C
H 0.674 -0.869 3.111
O 0.935 -2.384 0.669
C 1.674 1.171 -3.260
C 1.044 -1.188 0.580
H -2.736 0.466 2.687
C -0.983 -0.394 1.774
H -1.326 -1.432 -0.747
H 2.572 0.737 -2.817
H -1.841 1.589 1.662
C 0.014 -0.339 -2.019
H 1.857 2.213 -3.503
O 2.251 -0.586 0.485
H -0.782 -0.311 3.926
H -0.554 -0.619 -2.911
C -0.867 -0.443 -0.783
H 2.906 -1.296 0.524
H 0.856 -1.035 -1.982
C -0.163 -0.174 3.041
C -0.104 -0.211 0.527
H 0.305 0.801 0.527
H -1.344 -1.426 1.767
H 0.236 0.842 3.064
O 0.077 2.029 -1.718
C -2.176 0.554 1.756
C 0.544 1.058 -2.272
H -1.658 0.299 -0.859
H -2.861 0.345 0.937
H 1.453 0.603 -4.164

Rotational constants (GHz): 1.263, 0.628, 0.511

**C[S@](=O)/C=C/OCB(O)O, C4H9BO4S**

19
C[S@](=O)/C=C/OCB(O)O
C 1.169 -1.085 0.241
H 1.174 -2.260 2.527
O 0.276 -0.657 1.279
H 1.823 -0.257 -0.045
S -1.658 2.480 -0.160
H -3.016 1.091 -1.557
C -0.507 0.398 1.006
H -1.758 1.981 -2.482
H -1.136 0.652 1.849
B 2.007 -2.307 0.793
H 0.049 0.925 -1.003
C -0.568 1.097 -0.133
O 1.841 -2.767 2.058
H 3.376 -3.609 0.375
H -3.208 2.836 -1.897
H 0.594 -1.364 -0.647
O 2.906 -2.884 -0.041
O -0.867 3.691 -0.475
C -2.499 2.039 -1.687

Rotational constants (GHz): 3.290, 0.366, 0.354

**C[S@](=O)/C=C\OCB(O)O, C4H9BO4S**

19
C[S@](=O)/C=C\OCB(O)O
S -1.128 -1.844 1.083
H 1.827 1.173 -1.461
H 1.828 3.622 1.273
H 1.868 -0.963 -0.974
C 0.858 -0.943 -0.571
H -2.031 -0.944 -0.928
O 0.439 1.673 1.546
H -3.273 -1.660 0.147
H 0.986 -2.829 0.345
H -0.138 0.884 1.502
O 1.793 3.219 0.403
B 1.015 2.097 0.412
C -2.284 -1.785 -0.289
O 0.123 0.132 -0.872
C 0.858 1.367 -0.993
C 0.381 -1.955 0.165
H 0.289 1.984 -1.687
O -1.188 -0.499 1.729
H -2.225 -2.728 -0.830

Rotational constants (GHz): 2.226, 0.670, 0.594